**Computed conformers (isolated molecules, atoms numbered as in the SMILES, hydrogens last, ±0.4 kJ/mol)**

CN(C)[C@H]1C[C@@H](NC(=O)O)CCN1

conformer	shape	ΔE (kJ/mol)
1	C1-N2-C4-C5 -53°; C5-C6-N7-C8 -157°; C6-N7-C8-O9 9°; N7-C8-O10-H25 -179°; N2 on C4 equatorial; N7 on C6 equatorial	0.0
2	C1-N2-C4-C5 165°; C5-C6-N7-C8 -159°; C6-N7-C8-O9 7°; N7-C8-O10-H25 -179°; N2 on C4 equatorial; N7 on C6 equatorial	3.8
3	C1-N2-C4-C5 -67°; C5-C6-N7-C8 -83°; C6-N7-C8-O9 -9°; N7-C8-O10-H25 179°; N2 on C4 equatorial; N7 on C6 equatorial	4.7
4	C1-N2-C4-C5 74°; C5-C6-N7-C8 -77°; C6-N7-C8-O9 170°; N7-C8-O10-H25 -178°; N2 on C4 equatorial; N7 on C6 equatorial	6.0
5	C1-N2-C4-C5 172°; C5-C6-N7-C8 -77°; C6-N7-C8-O9 170°; N7-C8-O10-H25 -178°; N2 on C4 equatorial; N7 on C6 equatorial	10.2

COC(=O)CS[C@](Br)(SC)c1nc(F)nc(B(O)O)n1

conformer	shape	ΔE (kJ/mol)
1	C1-O2-C3-O4 -1°; O2-C3-C5-S6 -92°; C3-C5-S6-C7 154°; C5-S6-C7-Br8 176°; S6-C7-S9-C10 50°	0.0
2	C1-O2-C3-O4 2°; O2-C3-C5-S6 78°; C3-C5-S6-C7 142°; C5-S6-C7-Br8 178°; S6-C7-S9-C10 49°; hydrogen bond O18-H···O4 1.86 Å	2.2
3	C1-O2-C3-O4 -4°; O2-C3-C5-S6 -42°; C3-C5-S6-C7 -82°; C5-S6-C7-Br8 63°; S6-C7-S9-C10 -63°	8.8
4	C1-O2-C3-O4 -4°; O2-C3-C5-S6 -42°; C3-C5-S6-C7 -82°; C5-S6-C7-Br8 65°; S6-C7-S9-C10 -64°	9.5
5	C1-O2-C3-O4 -2°; O2-C3-C5-S6 -153°; C3-C5-S6-C7 84°; C5-S6-C7-Br8 64°; S6-C7-S9-C10 -63°	33.2

C[Si](C)(C)C[C@H]1CCCCN1

conformer	shape	ΔE (kJ/mol)
1	C1-Si2-C5-C6 159°; Si2-C5-C6-C7 64°; C5 on C6 equatorial	0.0
2	C1-Si2-C5-C6 158°; Si2-C5-C6-C7 62°; C5 on C6 equatorial	3.5
3	C1-Si2-C5-C6 -165°; Si2-C5-C6-C7 -56°; C5 on C6 equatorial	3.9
4	C1-Si2-C5-C6 -85°; Si2-C5-C6-C7 60°; C5 on C6 axial	9.5
5	C1-Si2-C5-C6 -78°; Si2-C5-C6-C7 61°	25.1

CC(=O)CC(=O)/C=C(/O)c1ccc(Cl)cc1

conformer	shape	ΔE (kJ/mol)
1	C1-C2-C4-C5 -168°; C2-C4-C5-O6 -118°; C4-C5-C7-C8 7°; C7-C8-O9-H23 6°; C7-C8-C10-C11 -121°	0.0
2	C1-C2-C4-C5 179°; C2-C4-C5-O6 -96°; C4-C5-C7-C8 -156°; C7-C8-O9-H23 -168°; C7-C8-C10-C11 -134°	0.5
3	C1-C2-C4-C5 174°; C2-C4-C5-O6 -93°; C4-C5-C7-C8 -154°; C7-C8-O9-H23 -167°; C7-C8-C10-C11 -135°	0.6
4	C1-C2-C4-C5 -72°; C2-C4-C5-O6 8°; C4-C5-C7-C8 177°; C7-C8-O9-H23 -171°; C7-C8-C10-C11 54°	2.3
5	C1-C2-C4-C5 54°; C2-C4-C5-O6 -104°; C4-C5-C7-C8 22°; C7-C8-O9-H23 -172°; C7-C8-C10-C11 -118°	4.3